Computed electron affinities of radicals (gas phase, 298.15 K, machine-learned potential, ±2 kJ/mol):

| radical | anion | electron affinity (kJ/mol) |
| --- | --- | --- |
| O=C1[N]CC1[N+](=O)[O-] | O=C1[N-]CC1[N+](=O)[O-] | 347 |
| O=C1[N]CC1[SiH3] | O=C1[N-]CC1[SiH3] | 284 |
| O=C1NC[C]1[SiH3] | O=C1NC[C-]1[SiH3] | 211 |
| O=C1[N]CC1c1ccc([N+](=O)[O-])cc1 | O=C1[N-]CC1c1ccc([N+](=O)[O-])cc1 | 324 |
| O=C1NC[C]1c1ccc([N+](=O)[O-])cc1 | O=C1NC[C-]1c1ccc([N+](=O)[O-])cc1 | 264 |
| O=C1[N]CC1c1ccccc1 | O=C1[N-]CC1c1ccccc1 | 285 |
| O=C1NC[C]1c1ccccc1 | O=C1NC[C-]1c1ccccc1 | 185 |
| O=C1[N]CC1c1ccco1 | O=C1[N-]CC1c1ccco1 | 288 |
| O=C1NC[C]1c1ccco1 | O=C1NC[C-]1c1ccco1 | 167 |
| O=C1[N]CC1c1cccs1 | O=C1[N-]CC1c1cccs1 | 293 |
| O=C1NC[C]1c1cccs1 | O=C1NC[C-]1c1cccs1 | 176 |
| [C]#CC1CCC(=O)N1 | [C-]#CC1CCC(=O)N1 | 331 |
| C#CC1C[CH]C(=O)N1 | C#CC1C[CH-]C(=O)N1 | 161 |
| C#CC1CCC(=O)[N]1 | C#CC1CCC(=O)[N-]1 | 280 |
| [C]#CCC1CCC(=O)N1 | [C-]#CCC1CCC(=O)N1 | 323 |
| C#CCC1C[CH]C(=O)N1 | C#CCC1C[CH-]C(=O)N1 | 150 |
| C#CCC1CCC(=O)[N]1 | C#CCC1CCC(=O)[N-]1 | 275 |